Calculated positions (bohr) and forces (hartree/bohr, ±0.00018), distorted molecules. Atoms in the order of the SMILES, hydrogens last

COc1ccc(C2=C[C@@H](CC#N)C2)cc1:

Energy above the relaxed shape: 0.0106 hartree

atom x y z Fx Fy Fz
C1 6.024 6.914 -3.646 -0.0009 -0.0002 -0.0006
O2 3.461 6.411 -4.217 -0.0021 0.0020 -0.0027
C3 2.316 4.547 -2.880 0.0293 -0.0072 0.0187
C4 -0.222 4.101 -3.483 0.0037 -0.0026 0.0039
C5 -1.555 2.246 -2.231 -0.0012 0.0000 -0.0003
C6 -0.408 0.779 -0.344 0.0043 0.0040 -0.0021
C7 -1.789 -1.181 0.993 0.0002 -0.0009 0.0006
C8 -4.169 -2.094 0.940 0.0003 0.0008 -0.0005
C9 -3.703 -4.003 3.014 -0.0002 -0.0001 -0.0002
C10 -3.955 -6.767 2.239 0.0001 -0.0004 -0.0004
C11 -3.015 -8.463 4.211 -0.0002 0.0002 -0.0002
N12 -2.253 -9.748 5.806 0.0002 -0.0001 0.0001
C13 -0.946 -2.958 3.078 -0.0003 0.0006 0.0001
C14 2.114 1.245 0.231 0.0279 0.0159 -0.0040
C15 3.645 3.138 -0.977 -0.1308 -0.0210 -0.0328
H16 7.204 5.261 -4.008 -0.0002 0.0000 -0.0001
H17 6.590 8.445 -4.886 0.0001 -0.0001 0.0001
H18 6.247 7.498 -1.682 -0.0001 0.0001 0.0003
H19 -1.091 5.238 -4.938 0.0007 0.0004 -0.0001
H20 -3.516 1.918 -2.710 0.0002 0.0001 0.0000
H21 -5.837 -1.640 -0.152 0.0002 -0.0001 0.0002
H22 -4.749 -3.668 4.758 0.0000 0.0001 0.0002
H23 -5.922 -7.241 1.852 0.0001 0.0000 0.0001
H24 -2.881 -7.105 0.510 -0.0002 0.0000 0.0004
H25 0.493 -4.336 2.550 0.0002 -0.0002 0.0000
H26 -0.404 -2.058 4.849 0.0000 -0.0001 0.0000
H27 3.035 0.133 1.680 -0.0020 -0.0021 0.0012
H28 5.443 3.421 -0.520 0.0706 0.0108 0.0182

C#CCC[C@@H](O)[C@@H](O)C1CC1:

Energy above the relaxed shape: 0.0161 hartree

atom x y z Fx Fy Fz
C1 -1.542 -1.147 8.549 -0.0139 -0.0047 0.0112
C2 -0.079 -0.653 6.865 -0.0024 -0.0046 0.0080
C3 1.671 -0.031 4.819 0.0004 -0.0136 0.0097
C4 0.293 0.142 2.351 0.0109 0.0318 -0.0349
C5 2.076 0.924 0.138 -0.0053 0.0088 0.0280
O6 3.901 -0.975 -0.064 0.0123 -0.0127 -0.0179
C7 0.689 1.458 -2.330 0.0518 -0.0488 -0.0108
O8 2.828 2.008 -4.033 -0.0099 0.0068 0.0322
C9 -0.676 -0.822 -3.351 -0.0223 0.0096 0.0179
C10 -2.504 -0.387 -5.412 -0.0165 -0.0191 -0.0075
C11 -3.563 -1.045 -2.809 0.0452 0.0530 -0.0184
H12 -2.927 -1.627 10.012 0.0170 0.0060 -0.0166
H13 3.149 -1.465 4.673 -0.0009 0.0016 0.0025
H14 2.563 1.740 5.307 0.0044 0.0062 -0.0028
H15 -1.116 1.641 2.466 -0.0048 -0.0017 0.0018
H16 -0.630 -1.557 1.759 -0.0055 -0.0133 0.0042
H17 3.105 2.657 0.672 -0.0081 0.0021 -0.0012
H18 4.958 -0.614 -1.536 -0.0109 -0.0002 0.0113
H19 -0.495 3.018 -2.114 -0.0212 0.0286 0.0003
H20 2.198 1.828 -5.673 -0.0079 -0.0021 -0.0269
H21 0.321 -2.579 -3.305 0.0074 -0.0042 -0.0005
H22 -2.746 1.550 -6.018 -0.0023 -0.0021 -0.0036
H23 -2.744 -1.881 -6.841 0.0037 0.0140 0.0053
H24 -4.332 0.549 -1.790 -0.0037 -0.0054 0.0025
H25 -4.219 -2.834 -2.447 -0.0175 -0.0358 0.0060

C=C[C@@H](O/C=C\c1ccc(C)cc1)S(C)(=O)=O:

Energy above the relaxed shape: 0.0316 hartree

atom x y z Fx Fy Fz
C1 6.796 0.057 -0.368 -0.0110 -0.0377 0.0458
C2 6.682 -1.860 1.461 -0.0362 0.0801 -0.0632
C3 4.291 -2.220 2.907 0.0179 -0.0213 0.0430
O4 2.334 -0.607 2.271 0.0089 0.0033 -0.0119
C5 0.521 -0.169 4.061 0.0246 -0.0110 -0.0033
C6 -1.599 0.990 3.549 -0.0354 0.0204 -0.0043
C7 -2.600 1.980 1.125 0.0093 -0.0177 0.0491
C8 -4.981 2.972 1.148 -0.0364 0.0202 -0.0323
C9 -6.156 3.851 -1.102 0.0170 0.0002 0.0337
C10 -4.795 3.833 -3.332 -0.0122 -0.0119 -0.0150
C11 -5.969 4.773 -5.734 0.0219 0.0160 -0.0048
C12 -2.455 2.674 -3.352 0.0137 0.0036 0.0312
C13 -1.335 1.832 -1.079 0.0378 -0.0102 -0.0604
S14 3.232 -5.530 2.652 0.0981 0.0082 -0.0269
C15 2.248 -5.629 -0.471 -0.0127 -0.0507 -0.0211
O16 1.180 -5.758 4.275 -0.0490 -0.0140 0.0360
O17 5.534 -7.078 2.924 -0.0398 0.0191 -0.0019
H18 8.459 0.383 -1.442 0.0130 -0.0017 -0.0058
H19 5.256 1.378 -0.687 0.0007 -0.0063 0.0038
H20 8.187 -3.092 1.694 0.0224 -0.0223 0.0094
H21 4.797 -2.145 5.025 -0.0105 0.0008 -0.0249
H22 1.018 -0.851 5.882 -0.0002 -0.0036 0.0141
H23 -2.856 1.235 5.165 0.0044 -0.0006 -0.0040
H24 -6.014 3.112 2.862 -0.0068 -0.0009 0.0135
H25 -8.008 4.707 -0.980 -0.0011 -0.0018 -0.0021
H26 -5.084 3.906 -7.411 -0.0073 0.0027 0.0076
H27 -5.692 6.835 -5.887 0.0006 -0.0066 -0.0010
H28 -7.960 4.498 -5.706 -0.0159 -0.0064 -0.0037
H29 -1.363 2.617 -5.032 0.0060 -0.0027 -0.0144
H30 0.605 0.988 -1.177 -0.0240 0.0105 0.0021
H31 3.815 -5.335 -1.820 -0.0088 0.0017 0.0117
H32 0.671 -4.349 -0.717 -0.0004 0.0025 -0.0021
H33 1.538 -7.711 -0.695 0.0112 0.0382 0.0020

O=C(O)[C@@H](NCO)OC(F)(F)F:

Energy above the relaxed shape: 0.0501 hartree

atom x y z Fx Fy Fz
O1 0.224 3.997 -0.303 -0.0099 0.1608 -0.1502
C2 0.252 2.351 0.991 0.0046 -0.1368 0.1101
O3 0.931 2.593 3.349 -0.0008 -0.0567 0.0414
C4 -0.270 -0.331 0.256 -0.0533 -0.0168 -0.0671
N5 1.883 -1.607 -0.792 -0.0086 -0.0036 0.0351
C6 2.656 -1.157 -3.326 -0.0418 0.0773 0.0160
O7 3.849 1.372 -3.707 -0.0333 -0.0139 0.0055
O8 -1.385 -1.779 2.255 -0.0100 0.0072 0.0050
C9 -3.957 -1.524 2.555 0.0198 -0.0448 -0.0178
F10 -4.720 0.836 2.816 -0.0031 -0.0092 -0.0042
F11 -4.567 -2.897 4.622 0.0002 0.0210 -0.0299
F12 -5.129 -2.614 0.408 0.0097 0.0257 0.0435
H13 1.319 4.268 3.606 0.0120 0.0487 0.0091
H14 -1.787 -0.248 -1.444 0.0338 0.0022 0.0375
H15 3.286 -1.564 0.507 0.0063 -0.0028 -0.0062
H16 3.918 -2.523 -3.762 0.0450 -0.0350 -0.0199
H17 0.948 -1.287 -4.487 0.0053 -0.0007 -0.0019
H18 2.480 2.640 -3.394 0.0241 -0.0223 -0.0061